Calculated bonds broken and formed (gas phase, 298.15 K, bond dissociation enthalpies in kJ/mol, from a machine-learned potential, ±2 kJ/mol)

O=C(C=CCBr)CF + O → O=C(O)CF + C=CCBr: ΔH -17.9 kJ/mol
  broken: C-C in O=C(C=CCBr)CF 407.4, O-H in O 496.4
  formed: C-O in O=C(O)CF 454.3, C-H in C=CCBr 467.4

C=C(C)CC(N)CC#N + F → C=C(C)CF + N#CCCN: ΔH 67.4 kJ/mol
  broken: C-C in C=C(C)CC(N)CC#N 297.1, F-H in F 570.3
  formed: C-F in C=C(C)CF 413.8, C-H in N#CCCN 386.2